Reaction enthalpies from bond strengths (calculated, gas phase, 298.15 K, bond dissociation enthalpies in kcal/mol, from a machine-learned potential, ±0.6 kcal/mol)

CN(CCl)C(=O)C[N+](=O)[O-] + F (hydrogen fluoride) -> O=C(F)C[N+](=O)[O-] + CNCCl; broken C-N in CN(CCl)C(=O)C[N+](=O)[O-] 92.6, F-H in F (hydrogen fluoride) 136.3; formed C-F in O=C(F)C[N+](=O)[O-] 118.2, N-H in CNCCl 99.3; ΔH 228.9 - 217.5 = 11.4 kcal/mol

CSc1cc2cccc(C(=O)O)c2[nH]1 + CCl (chloromethane) -> C (methane) + O=C(O)c1cccc2cc(SCCl)[nH]c12; broken H-C in CSc1cc2cccc(C(=O)O)c2[nH]1 95.0, C-Cl in CCl (chloromethane) 83.6; formed H-C in C (methane) 104.7, C-Cl in O=C(O)c1cccc2cc(SCCl)[nH]c12 77.0; ΔH 178.6 - 181.7 = -3.1 kcal/mol